Effects of one substituent (computed, gas phase, 298.15 K, ±2 kJ/mol)

Deprotonation enthalpy

substituent: molecule | product | deprotonation enthalpy (kJ/mol)
- carboxy: CON1CC(C(=O)O)CC1=O | CON1CC(C(=O)O)[CH-]C1=O | 1465.4
- carbamoyl: CON1CC(C(N)=O)CC1=O | CON1CC(C(N)=O)[CH-]C1=O | 1485.3
- trifluoromethyl: CON1CC(C(F)(F)F)CC1=O | CON1CC(C(F)(F)F)[CH-]C1=O | 1490.2
- hydroxy: CON1CC(O)CC1=O | CON1CC(O)[CH-]C1=O | 1494.0
- benzyl: CON1CC(Cc2ccccc2)CC1=O | CON1CC(Cc2ccccc2)[CH-]C1=O | 1522.3

substituent: molecule | product | deprotonation enthalpy (kJ/mol)
- 4-cyanophenyl: CC(=O)C(N)(O)Cc1ccc(C#N)cc1 | CC(=O)C(N)([O-])Cc1ccc(C#N)cc1 | 1459.3
- 4-pyridyl: CC(=O)C(N)(O)Cc1ccncc1 | CC(=O)C(N)([O-])Cc1ccncc1 | 1476.0
- 4-fluorophenyl: CC(=O)C(N)(O)Cc1ccc(F)cc1 | CC(=O)C(N)([O-])Cc1ccc(F)cc1 | 1483.8
- 4-methoxyphenyl: COc1ccc(CC(N)(O)C(C)=O)cc1 | COc1ccc(CC(N)([O-])C(C)=O)cc1 | 1496.8
- H: CC(=O)C(C)(N)O | CC(=O)C(C)(N)[O-] | 1514.4

Proton affinity

substituent: molecule | product | proton affinity (kJ/mol)
- cyano: N#CCC(=O)OC(=O)CC#N | N#CCC(=O)OC(=[OH+])CC#N | 746.0
- hydroxy: N#CCC(=O)OC(=O)CO | N#CCC(=[OH+])OC(=O)CO | 769.1
- 2-thienyl: N#CCC(=O)OC(=O)Cc1cccs1 | N#CCC(=[OH+])OC(=O)Cc1cccs1 | 790.5
- 4-chlorophenyl: N#CCC(=O)OC(=O)Cc1ccc(Cl)cc1 | N#CCC(=[OH+])OC(=O)Cc1ccc(Cl)cc1 | 791.4
- dimethylphosphino: CP(C)CC(=O)OC(=O)CC#N | CP(C)CC(=O)OC(=[OH+])CC#N | 803.8